Isomers (computed, gas phase, 298.15 K):

C11H17NO (±2 kJ/mol):

isomer                             ΔH relative to the lowest isomer listed (kJ/mol)
C=C[C@@H](N/C=C\[C@@H]1CO1)C1CCC1  313
C#CCCN(C)C(=O)CC1CCC1              224
CC#CCC(=O)N(C)CC1CCC1              213
C=C[C@@H](N/C=C\C(C)=O)C1CCC1      156
C=C[C@@H](O/C=C\CC#N)C(C)(C)C      147
N[C@@H](CCO)CCc1ccccc1             0

C6H12O (±1.4 kJ/mol):

isomer                                ΔH relative to the lowest isomer listed (kJ/mol)
methoxymethylcyclobutane (COCC1CCC1)  152
CC/C=C/COC                            131
C[C@@H](CO)C1CC1                      112
C=C(C)COCC                            111
CC(C)(C)CC=O                          26
CC(=O)C(C)(C)C                        0

C14H16O (±1 kJ/mol):

isomer                        ΔH relative to the lowest isomer listed (kJ/mol)
C=C(C)CC(=O)/C=C\c1ccc(C)cc1  19
C=C(C)CC(=O)/C=C/c1ccc(C)cc1  0

C7H10N2O4 (±1 kJ/mol):

isomer                                      ΔH relative to the lowest isomer listed (kJ/mol)
CC(C)[C@@H]1C(=O)NC(=O)[C@@H]1[N+](=O)[O-]  10
CC(C)[C@@H]1C(=O)NC(=O)[C@H]1[N+](=O)[O-]   0

C8H13NO (±0.8 kJ/mol):

isomer             ΔH relative to the lowest isomer listed (kJ/mol)
C=CCC/N=C\CC(C)=O  15
C=CCC/N=C/CC(C)=O  0

C9H19NO2 (±0.9 kJ/mol):

isomer                      ΔH relative to the lowest isomer listed (kJ/mol)
OCC[C@@H]1C[C@@H](CO)CCCN1  10
OCC[C@@H]1C[C@H](CO)CCCN1   0